# Conformers (computed, isolated molecules, atoms numbered as in the SMILES, hydrogens last, ±0.1 kcal/mol)

## CC#C/C=C/[C@@H](C=O)C1CC1

| conformer | shape | energy above the lowest (kcal/mol) |
| --- | --- | --- |
| 1 | C4-C5-C6-C7 -120°; C5-C6-C7-O8 -108°; C5-C6-C9-C10 155° | 0.00 |
| 2 | C4-C5-C6-C7 109°; C5-C6-C7-O8 113°; C5-C6-C9-C10 151° | 0.15 |
| 3 | C4-C5-C6-C7 -137°; C5-C6-C7-O8 -6°; C5-C6-C9-C10 155° | 0.25 |
| 4 | C4-C5-C6-C7 -126°; C5-C6-C7-O8 126°; C5-C6-C9-C10 149° | 0.50 |
| 5 | C4-C5-C6-C7 116°; C5-C6-C7-O8 125°; C5-C6-C9-C10 45° | 0.81 |

## CC#C/C=C\[C@@H](C=O)C1CC1

| conformer | shape | energy above the lowest (kcal/mol) |
| --- | --- | --- |
| 1 | C4-C5-C6-C7 97°; C5-C6-C7-O8 116°; C5-C6-C9-C10 79° | 0.00 |
| 2 | C4-C5-C6-C7 105°; C5-C6-C7-O8 116°; C5-C6-C9-C10 80° | 0.02 |
| 3 | C4-C5-C6-C7 -38°; C5-C6-C7-O8 144°; C5-C6-C9-C10 -41° | 1.01 |
| 4 | C4-C5-C6-C7 129°; C5-C6-C7-O8 64°; C5-C6-C9-C10 79° | 1.06 |
| 5 | C4-C5-C6-C7 -45°; C5-C6-C7-O8 143°; C5-C6-C9-C10 80° | 1.07 |

## CC#C/C=C\C(C=O)C=O

| conformer | shape | energy above the lowest (kcal/mol) |
| --- | --- | --- |
| 1 | C4-C5-C6-C7 59°; C5-C6-C7-O8 -172°; C5-C6-C9-O10 4° | 0.00 |
| 2 | C4-C5-C6-C7 157°; C5-C6-C7-O8 1°; C5-C6-C9-O10 -126° | 0.43 |
| 3 | C4-C5-C6-C7 79°; C5-C6-C7-O8 111°; C5-C6-C9-O10 144° | 0.79 |
| 4 | C4-C5-C6-C7 56°; C5-C6-C7-O8 -174°; C5-C6-C9-O10 -20° | 1.31 |
| 5 | C4-C5-C6-C7 119°; C5-C6-C7-O8 -117°; C5-C6-C9-O10 -68° | 1.85 |

## CC#C/C=C/[C@@H](C=O)COC

| conformer | shape | energy above the lowest (kcal/mol) |
| --- | --- | --- |
| 1 | C4-C5-C6-C7 112°; C5-C6-C7-O8 94°; C5-C6-C9-O10 173°; C6-C9-O10-C11 174° | 0.00 |
| 2 | C4-C5-C6-C7 107°; C5-C6-C7-O8 119°; C5-C6-C9-O10 64°; C6-C9-O10-C11 -179° | 0.05 |
| 3 | C4-C5-C6-C7 -30°; C5-C6-C7-O8 102°; C5-C6-C9-O10 165°; C6-C9-O10-C11 172° | 0.41 |
| 4 | C4-C5-C6-C7 -47°; C5-C6-C7-O8 168°; C5-C6-C9-O10 -62°; C6-C9-O10-C11 -175° | 1.73 |
| 5 | C4-C5-C6-C7 111°; C5-C6-C7-O8 93°; C5-C6-C9-O10 157°; C6-C9-O10-C11 71° | 1.78 |

## CC#C/C=C/[C@@H](C=O)OC

| conformer | shape | energy above the lowest (kcal/mol) |
| --- | --- | --- |
| 1 | C4-C5-C6-C7 -115°; C5-C6-C7-O8 -91°; C5-C6-O9-C10 169° | 0.00 |
| 2 | C4-C5-C6-C7 -104°; C5-C6-C7-O8 -81°; C5-C6-O9-C10 82° | 0.14 |
| 3 | C4-C5-C6-C7 105°; C5-C6-C7-O8 -107°; C5-C6-O9-C10 171° | 1.11 |
| 4 | C4-C5-C6-C7 -124°; C5-C6-C7-O8 122°; C5-C6-O9-C10 165° | 1.26 |
| 5 | C4-C5-C6-C7 101°; C5-C6-C7-O8 114°; C5-C6-O9-C10 170° | 1.34 |

## CC#C/C=C\[C@@H](C=O)OC

| conformer | shape | energy above the lowest (kcal/mol) |
| --- | --- | --- |
| 1 | C4-C5-C6-C7 130°; C5-C6-C7-O8 -30°; C5-C6-O9-C10 72° | 0.00 |
| 2 | C4-C5-C6-C7 84°; C5-C6-C7-O8 118°; C5-C6-O9-C10 168° | 0.11 |
| 3 | C4-C5-C6-C7 119°; C5-C6-C7-O8 -84°; C5-C6-O9-C10 71° | 0.38 |
| 4 | C4-C5-C6-C7 78°; C5-C6-C7-O8 -115°; C5-C6-O9-C10 169° | 0.57 |
| 5 | C4-C5-C6-C7 102°; C5-C6-C7-O8 119°; C5-C6-O9-C10 71° | 1.33 |